Computed geometry (gas phase, Å, at the energy minimum):

28
C9H17NO
H 3.529 1.928 0.058
H 0.487 2.428 2.522
N -1.224 -2.463 -0.512
H 2.196 2.768 -0.759
H 2.899 3.059 2.212
C -2.155 -2.004 0.504
C -1.888 -3.351 -1.452
C 2.251 3.282 1.366
H 0.057 1.285 -0.957
H 0.850 -1.279 0.512
H -1.650 -1.340 1.203
H -3.022 -1.477 0.081
H 0.085 -1.850 -1.951
C -0.536 -1.385 -1.184
C 1.437 1.381 0.747
C 0.549 0.669 -0.209
C 0.875 2.601 1.521
C 2.526 2.330 0.183
H -2.710 -2.861 -1.987
H -1.807 0.083 -1.285
H -2.288 -4.207 -0.910
O -1.386 -0.508 -1.915
H 0.116 3.111 0.926
H -2.529 -2.864 1.058
H -1.167 -3.713 -2.182
H 2.272 4.352 1.175
C 0.344 -0.648 -0.212
H 1.886 0.674 1.446

Structure: CN(C)[C@@H](O)/C=C/C1CCC1

28
C9H17NO
H 0.097 -1.414 1.163
H -1.804 -0.294 1.477
H -1.816 0.280 -0.205
C -0.128 -1.861 0.191
C 0.428 2.435 0.106
H 2.990 1.345 1.481
O 0.300 -3.205 0.156
C 1.101 0.097 -0.841
H -1.568 -3.109 -1.577
H -3.131 -2.368 -1.210
H 0.644 0.575 1.201
C 1.538 3.029 0.998
C 0.617 -1.148 -0.899
C 2.381 1.774 0.689
H 0.543 2.755 -0.930
C -2.058 -2.191 -1.258
C -2.125 -0.536 0.464
C 1.070 1.037 0.311
H -0.610 2.562 0.406
H 1.947 3.999 0.727
H -1.870 -1.410 -2.006
H -0.301 -3.686 0.733
H 2.998 1.924 -0.197
H 0.730 -1.715 -1.815
H 1.588 0.487 -1.730
H 1.233 3.051 2.044
H -3.212 -0.592 0.453
N -1.582 -1.822 0.068

Structure: CN(C)[C@@H](O)/C=C\C1CCC1